Reaction thermochemistry, computed (isolated molecules, 298.15 K, ±0.7 kcal/mol)

reaction: type | heat of reaction (kcal/mol)
C#Cc1cncc(SC)c1 + ClCl ⇌ C#Cc1cncc(SCCl)c1 + Cl: chlorination of a saturated carbon | -26.4
C#Cc1cncc(SC)c1 + O[N+](=O)[O-] ⇌ C#Cc1cncc(SC)c1[N+](=O)[O-] + O: nitration of the aromatic ring with nitric acid | -22.2
C#Cc1cncc(SC)c1 + ClCl ⇌ C#Cc1cc(SC)cnc1Cl + Cl: chlorination of the aromatic ring | -29.4
C#Cc1cncc(SC)c1 + OO ⇌ C#Cc1cncc(S(C)=O)c1 + O: oxidation of the sulfur atom with hydrogen peroxide | -49.7
C#Cc1cncc(SC)c1 + [H][H] ⇌ C=Cc1cncc(SC)c1: hydrogenation of the C#C bond to C=C | -41.4
C#Cc1cncc(SC)c1 + ClCl ⇌ C#Cc1cncc(SC)c1Cl + Cl: chlorination of the aromatic ring | -27.2
C#Cc1cncc(SC)c1 + O[N+](=O)[O-] ⇌ C#Cc1cc(SC)cnc1[N+](=O)[O-] + O: nitration of the aromatic ring with nitric acid | -24.9
C#Cc1cncc(SC)c1 + C ⇌ C#C + CSc1cncc(C)c1: exchange of groups with methane | 7.2
C=Cc1cncc(-c2ccccc2)c1 + O[N+](=O)[O-] ⇌ C=Cc1cncc(-c2ccc([N+](=O)[O-])cc2)c1 + O: nitration of the aromatic ring with nitric acid | -30.2
C=Cc1cncc(-c2ccccc2)c1 + O ⇌ CC(O)c1cncc(-c2ccccc2)c1: addition of water to the C=C bond | -9.8
C=Cc1cncc(-c2ccccc2)c1 + ClCl ⇌ C=Cc1cc(-c2ccccc2)cnc1Cl + Cl: chlorination of the aromatic ring | -30.2
C=Cc1cncc(-c2ccccc2)c1 + O[N+](=O)[O-] ⇌ C=Cc1cncc(-c2ccccc2)c1[N+](=O)[O-] + O: nitration of the aromatic ring with nitric acid | -23.5
C=Cc1cncc(-c2ccccc2)c1 + C=CC=C ⇌ C1=CCC(c2cncc(-c3ccccc3)c2)CC1: Diels-Alder reaction with 1,3-butadiene | -37.8
C=Cc1cncc(-c2ccccc2)c1 + Br ⇌ BrCCc1cncc(-c2ccccc2)c1: addition of hydrogen bromide to the C=C bond | -15.1
C=Cc1cncc(-c2ccccc2)c1 + ClCl ⇌ C=Cc1cncc(-c2ccccc2Cl)c1 + Cl: chlorination of the aromatic ring | -27.6
C=Cc1cncc(-c2ccccc2)c1 + C ⇌ C=C + Cc1cncc(-c2ccccc2)c1: exchange of groups with methane | 6.8
C=Cc1cncc(C#N)c1 + ClCl ⇌ C=Cc1cnc(Cl)c(C#N)c1 + Cl: chlorination of the aromatic ring | -28.7
C=Cc1cncc(C#N)c1 + ClCl ⇌ C=Cc1cncc(C#N)c1Cl + Cl: chlorination of the aromatic ring | -26.8
C=Cc1cncc(C#N)c1 + O ⇌ N#Cc1cncc(CCO)c1: addition of water to the C=C bond | -7.4
C=Cc1cncc(C#N)c1 + O[N+](=O)[O-] ⇌ C=Cc1cc(C#N)cnc1[N+](=O)[O-] + O: nitration of the aromatic ring with nitric acid | -23.9
C=Cc1cncc(C#N)c1 + O ⇌ C=Cc1cncc(C(N)=O)c1: addition of water to the C≡N bond | -18.7
C=Cc1cncc(C#N)c1 + Br ⇌ N#Cc1cncc(CCBr)c1: addition of hydrogen bromide to the C=C bond | -14.8
C=Cc1cncc(C#N)c1 + O[N+](=O)[O-] ⇌ C=Cc1cnc([N+](=O)[O-])c(C#N)c1 + O: nitration of the aromatic ring with nitric acid | -22.4
C=Cc1cncc(C#N)c1 + C ⇌ C=C + Cc1cncc(C#N)c1: exchange of groups with methane | 6.3
C=Cc1cncc(C(C)C)c1 + O[N+](=O)[O-] ⇌ C=Cc1cnc([N+](=O)[O-])c(C(C)C)c1 + O: nitration of the aromatic ring with nitric acid | -27.4
C=Cc1cncc(C(C)C)c1 + C ⇌ C=C + Cc1cncc(C(C)C)c1: exchange of groups with methane | 6.8
C=Cc1cncc(C(C)C)c1 + ClCl ⇌ C=Cc1cncc(C(C)(C)Cl)c1 + Cl: chlorination of a saturated carbon | -30.7
C=Cc1cncc(C(C)C)c1 + ClCl ⇌ C=Cc1cncc(C(C)C)c1Cl + Cl: chlorination of the aromatic ring | -28.2
C=Cc1cncc(C(C)C)c1 + ClCl ⇌ C=Cc1cc(C(C)C)cnc1Cl + Cl: chlorination of the aromatic ring | -30.4
C=Cc1cncc(C(C)C)c1 + Cl ⇌ CC(C)c1cncc(C(C)Cl)c1: addition of hydrogen chloride to the C=C bond | -14.2
C=Cc1cncc(C(C)C)c1 + O ⇌ CC(C)c1cncc(CCO)c1: addition of water to the C=C bond | -7.5
C=Cc1cncc(C(C)C)c1 + C ⇌ C=Cc1cncc(C)c1 + CCC: exchange of groups with methane | 3.9
C=Cc1cncc(C(N)=O)c1 + BrBr ⇌ NC(=O)c1cncc(C(Br)CBr)c1: addition of bromine to the C=C bond | -25.8
C=Cc1cncc(C(N)=O)c1 + [H][H] ⇌ CCc1cncc(C(N)=O)c1: hydrogenation of the C=C bond | -28.6
C=Cc1cncc(C(N)=O)c1 + Br ⇌ CC(Br)c1cncc(C(N)=O)c1: addition of hydrogen bromide to the C=C bond | -15.9
C=Cc1cncc(C(N)=O)c1 + ClCl ⇌ C=Cc1cncc(C(N)=O)c1Cl + Cl: chlorination of the aromatic ring | -25.2
C=Cc1cncc(C(N)=O)c1 + C ⇌ C=C + Cc1cncc(C(N)=O)c1: exchange of groups with methane | 6.6
C=Cc1cncc(C(N)=O)c1 + ClCl ⇌ C=Cc1cc(C(N)=O)cnc1Cl + Cl: chlorination of the aromatic ring | -29.9
C=Cc1cncc(C(N)=O)c1 + O[N+](=O)[O-] ⇌ C=Cc1cc(C(N)=O)cnc1[N+](=O)[O-] + O: nitration of the aromatic ring with nitric acid | -25.2
C=Cc1cncc(C(N)=O)c1 + C ⇌ C=Cc1cncc(C)c1 + NC=O: exchange of groups with methane | 7.7
C=Cc1cncc(C)c1 + [H][H] ⇌ CCc1cncc(C)c1: hydrogenation of the C=C bond | -28.3
C=Cc1cncc(C)c1 + Br ⇌ Cc1cncc(C(C)Br)c1: addition of hydrogen bromide to the C=C bond | -16.3
C=Cc1cncc(C)c1 + C=CC=C ⇌ Cc1cncc(C2CC=CCC2)c1: Diels-Alder reaction with 1,3-butadiene | -37.7
C=Cc1cncc(C)c1 + Br ⇌ Cc1cncc(CCBr)c1: addition of hydrogen bromide to the C=C bond | -14.9
C=Cc1cncc(C)c1 + Cl ⇌ Cc1cncc(C(C)Cl)c1: addition of hydrogen chloride to the C=C bond | -14.1
C=Cc1cncc(C)c1 + ClCl ⇌ C=Cc1cncc(C)c1Cl + Cl: chlorination of the aromatic ring | -29.6
C=Cc1cncc(C)c1 + O ⇌ Cc1cncc(C(C)O)c1: addition of water to the C=C bond | -9.8
C=Cc1cncc(C)c1 + O[N+](=O)[O-] ⇌ C=Cc1cc(C)cnc1[N+](=O)[O-] + O: nitration of the aromatic ring with nitric acid | -26.5
C=Cc1cncc(C=O)c1 + BrBr ⇌ O=Cc1cncc(C(Br)CBr)c1: addition of bromine to the C=C bond | -25.5
C=Cc1cncc(C=O)c1 + ClCl ⇌ C=Cc1cncc(C=O)c1Cl + Cl: chlorination of the aromatic ring | -26.0
C=Cc1cncc(C=O)c1 + O ⇌ O=Cc1cncc(CCO)c1: addition of water to the C=C bond | -7.2
C=Cc1cncc(C=O)c1 + C=CC=C ⇌ O=Cc1cncc(C2CC=CCC2)c1: Diels-Alder reaction with 1,3-butadiene | -38.1
C=Cc1cncc(C=O)c1 + C#N ⇌ C=Cc1cncc(C(O)C#N)c1: addition of hydrogen cyanide to the carbonyl group | -8.5
C=Cc1cncc(C=O)c1 + Br ⇌ CC(Br)c1cncc(C=O)c1: addition of hydrogen bromide to the C=C bond | -15.7
C=Cc1cncc(C=O)c1 + CN ⇌ C=Cc1cncc(C=NC)c1 + O: imine formation with methylamine | -6.0
C=Cc1cncc(C=O)c1 + C ⇌ C=Cc1cncc(C)c1 + C=O: exchange of groups with methane | 11.4
C=Cc1cncc(CC)c1 + Br ⇌ CCc1cncc(C(C)Br)c1: addition of hydrogen bromide to the C=C bond | -16.4
C=Cc1cncc(CC)c1 + O ⇌ CCc1cncc(C(C)O)c1: addition of water to the C=C bond | -9.8
C=Cc1cncc(CC)c1 + Br ⇌ CCc1cncc(CCBr)c1: addition of hydrogen bromide to the C=C bond | -14.9
C=Cc1cncc(CC)c1 + ClCl ⇌ C=Cc1cncc(CC)c1Cl + Cl: chlorination of the aromatic ring | -29.2
C=Cc1cncc(CC)c1 + Cl ⇌ CCc1cncc(C(C)Cl)c1: addition of hydrogen chloride to the C=C bond | -14.1
C=Cc1cncc(CC)c1 + [H][H] ⇌ CCc1cncc(CC)c1: hydrogenation of the C=C bond | -28.3
C=Cc1cncc(CC)c1 + ClCl ⇌ C=Cc1cc(CC)cnc1Cl + Cl: chlorination of the aromatic ring | -30.2
C=Cc1cncc(CC)c1 + Cl ⇌ CCc1cncc(CCCl)c1: addition of hydrogen chloride to the C=C bond | -12.7
C=Cc1cncc(Cc2ccccc2)c1 + O ⇌ OCCc1cncc(Cc2ccccc2)c1: addition of water to the C=C bond | -7.2
C=Cc1cncc(Cc2ccccc2)c1 + ClCl ⇌ C=Cc1cncc(C(Cl)c2ccccc2)c1 + Cl: chlorination of a saturated carbon | -27.5
C=Cc1cncc(Cc2ccccc2)c1 + ClCl ⇌ C=Cc1cc(Cc2ccccc2)cnc1Cl + Cl: chlorination of the aromatic ring | -30.3
C=Cc1cncc(Cc2ccccc2)c1 + Br ⇌ BrCCc1cncc(Cc2ccccc2)c1: addition of hydrogen bromide to the C=C bond | -14.9
C=Cc1cncc(Cc2ccccc2)c1 + O ⇌ CC(O)c1cncc(Cc2ccccc2)c1: addition of water to the C=C bond | -9.6
C=Cc1cncc(Cc2ccccc2)c1 + C ⇌ C=Cc1cncc(C)c1 + Cc1ccccc1: exchange of groups with methane | 2.8
C=Cc1cncc(Cc2ccccc2)c1 + O[N+](=O)[O-] ⇌ C=Cc1cncc(Cc2cccc([N+](=O)[O-])c2)c1 + O: nitration of the aromatic ring with nitric acid | -30.5
C=Cc1cncc(Cc2ccccc2)c1 + C ⇌ C=C + Cc1cncc(Cc2ccccc2)c1: exchange of groups with methane | 6.9
C=Cc1cncc(S(C)(=O)=O)c1 + Br ⇌ CC(Br)c1cncc(S(C)(=O)=O)c1: addition of hydrogen bromide to the C=C bond | -16.0
C=Cc1cncc(S(C)(=O)=O)c1 + [H][H] ⇌ CCc1cncc(S(C)(=O)=O)c1: hydrogenation of the C=C bond | -28.7
C=Cc1cncc(S(C)(=O)=O)c1 + O[N+](=O)[O-] ⇌ C=Cc1cc(S(C)(=O)=O)cnc1[N+](=O)[O-] + O: nitration of the aromatic ring with nitric acid | -24.2
C=Cc1cncc(S(C)(=O)=O)c1 + Cl ⇌ CS(=O)(=O)c1cncc(CCCl)c1: addition of hydrogen chloride to the C=C bond | -12.9
C=Cc1cncc(S(C)(=O)=O)c1 + C ⇌ C=C + Cc1cncc(S(C)(=O)=O)c1: exchange of groups with methane | 6.5
C=Cc1cncc(S(C)(=O)=O)c1 + O ⇌ CS(=O)(=O)c1cncc(CCO)c1: addition of water to the C=C bond | -7.2
C=Cc1cncc(S(C)(=O)=O)c1 + O[N+](=O)[O-] ⇌ C=Cc1cncc(S(C)(=O)=O)c1[N+](=O)[O-] + O: nitration of the aromatic ring with nitric acid | -20.3
C=Cc1cncc(S(C)(=O)=O)c1 + O ⇌ CC(O)c1cncc(S(C)(=O)=O)c1: addition of water to the C=C bond | -9.6
C=Cc1cncc(S)c1 + C=CC=C ⇌ Sc1cncc(C2CC=CCC2)c1: Diels-Alder reaction with 1,3-butadiene | -37.9
C=Cc1cncc(S)c1 + ClCl ⇌ C=Cc1cc(S)cnc1Cl + Cl: chlorination of the aromatic ring | -29.7
C=Cc1cncc(S)c1 + Cl ⇌ Sc1cncc(CCCl)c1: addition of hydrogen chloride to the C=C bond | -12.6
C=Cc1cncc(S)c1 + O[N+](=O)[O-] ⇌ C=Cc1cnc([N+](=O)[O-])c(S)c1 + O: nitration of the aromatic ring with nitric acid | -26.6
C=Cc1cncc(S)c1 + BrBr ⇌ Sc1cncc(C(Br)CBr)c1: addition of bromine to the C=C bond | -25.9
C=Cc1cncc(S)c1 + Br ⇌ CC(Br)c1cncc(S)c1: addition of hydrogen bromide to the C=C bond | -16.1
C=Cc1cncc(S)c1 + C ⇌ C=C + Cc1cncc(S)c1: exchange of groups with methane | 6.6
C=Cc1cncc(S)c1 + Br ⇌ Sc1cncc(CCBr)c1: addition of hydrogen bromide to the C=C bond | -14.8
C=Cc1cncc([N+](=O)[O-])c1 + C ⇌ C=C + Cc1cncc([N+](=O)[O-])c1: exchange of groups with methane | 6.4
C=Cc1cncc([N+](=O)[O-])c1 + Br ⇌ CC(Br)c1cncc([N+](=O)[O-])c1: addition of hydrogen bromide to the C=C bond | -15.5
C=Cc1cncc([N+](=O)[O-])c1 + 3 [H][H] ⇌ C=Cc1cncc(N)c1 + 2 O: reduction of the nitro group with hydrogen | -111.3
C=Cc1cncc([N+](=O)[O-])c1 + O ⇌ CC(O)c1cncc([N+](=O)[O-])c1: addition of water to the C=C bond | -9.6
C=Cc1cncc([N+](=O)[O-])c1 + O[N+](=O)[O-] ⇌ C=Cc1cnc([N+](=O)[O-])c([N+](=O)[O-])c1 + O: nitration of the aromatic ring with nitric acid | -19.4
C=Cc1cncc([N+](=O)[O-])c1 + Br ⇌ O=[N+]([O-])c1cncc(CCBr)c1: addition of hydrogen bromide to the C=C bond | -14.6
C=Cc1cncc([N+](=O)[O-])c1 + BrBr ⇌ O=[N+]([O-])c1cncc(C(Br)CBr)c1: addition of bromine to the C=C bond | -25.2
C=Cc1cncc([N+](=O)[O-])c1 + C=CC=C ⇌ O=[N+]([O-])c1cncc(C2CC=CCC2)c1: Diels-Alder reaction with 1,3-butadiene | -38.3